Computed positions (nm), a relaxed molecule. Atoms in the order of the SMILES, hydrogens last

atom x y z
C1 -0.2458 -0.1087 -0.2283
C2 -0.1442 -0.1920 -0.1511
C3 -0.2123 -0.3120 -0.0865
C4 -0.0728 -0.1102 -0.0438
C5 0.0090 0.0065 -0.0970
O6 0.1046 -0.0481 -0.1871
C7 0.0754 0.0820 0.0156
C8 0.0245 0.2042 0.0586
C9 0.0838 0.2732 0.1637
C10 0.1950 0.2171 0.2244
N11 0.2592 0.2896 0.3347
O12 0.2113 0.3971 0.3675
O13 0.3568 0.2380 0.3872
C14 0.2483 0.0955 0.1841
C15 0.1877 0.0284 0.0791
H16 -0.3195 -0.0653 -0.1604
H17 -0.2993 -0.1705 -0.3002
H18 -0.1986 -0.0275 -0.2836
H19 -0.0687 -0.2282 -0.2210
H20 -0.2608 -0.3745 -0.1614
H21 -0.2888 -0.2794 -0.0157
H22 -0.1406 -0.3737 -0.0323
H23 -0.0053 -0.1751 0.0127
H24 -0.1462 -0.0709 0.0273
H25 -0.0569 0.0758 -0.1502
H26 0.1572 0.0240 -0.2226
H27 -0.0621 0.2465 0.0094
H28 0.0464 0.3683 0.1981
H29 0.3351 0.0561 0.2345
H30 0.2278 -0.0660 0.0447

Bonds of each atom but hydrogen, with their lengths:
C1: C2 0.1524, H16 0.1092, H17 0.1089, H18 0.1090
C2: C1 0.1524, C3 0.1524, C4 0.1527, H19 0.1091
C3: C2 0.1524, H20 0.1089, H21 0.1092, H22 0.1090
C4: C2 0.1527, C5 0.1521, H23 0.1094, H24 0.1095
C5: C4 0.1521, O6 0.1423, C7 0.1510, H25 0.1094
O6: C5 0.1423, H26 0.0960
C7: C5 0.1510, C8 0.1392, C15 0.1397
C8: C7 0.1392, C9 0.1390, H27 0.1082
C9: C8 0.1390, C10 0.1386, H28 0.1078
C10: C9 0.1386, N11 0.1468, C14 0.1387
N11: C10 0.1468, O12 0.1222, O13 0.1222
O12: N11 0.1222
O13: N11 0.1222
C14: C10 0.1387, C15 0.1386, H29 0.1078
C15: C7 0.1397, C14 0.1386, H30 0.1082

Double bond: N11=O12
Aromatic bonds: C7:C8, C7:C15, C8:C9, C9:C10, C10:C14, C14:C15

C5 [C@H]: H25, O6, C7 anticlockwise seen from C4

SMILES: CC(C)C[C@H](O)c1ccc([N+](=O)[O-])cc1